**Computed bond lengths and angles (isolated molecules, atoms numbered as in the SMILES, hydrogens last)**

CC[C@@H]1CCCC[C@H](C(F)(F)F)O1:

| bond | length (Å) |
| --- | --- |
| C1-C2 | 1.521 |
| C2-C3 | 1.517 |
| C3-C4 | 1.533 |
| C4-C5 | 1.531 |
| C5-C6 | 1.530 |
| C6-C7 | 1.526 |
| C7-C8 | 1.520 |
| C8-C9 | 1.518 |
| C9-F10 | 1.335 |
| C9-F11 | 1.334 |
| C9-F12 | 1.342 |
| C8-O13 | 1.405 |
| O13-C3 | 1.426 |

| angle | value (degrees) |
| --- | --- |
| C1-C2-C3 | 112.9 |
| C2-C3-C4 | 112.5 |
| C2-C3-O13 | 105.8 |
| C4-C3-O13 | 112.0 |
| C3-C4-C5 | 114.3 |
| C4-C5-C6 | 113.1 |
| C5-C6-C7 | 115.5 |
| C6-C7-C8 | 112.6 |
| C7-C8-C9 | 111.9 |
| C7-C8-O13 | 110.2 |
| C9-C8-O13 | 106.5 |
| C8-C9-F10 | 111.4 |
| C8-C9-F11 | 112.3 |
| C8-C9-F12 | 110.6 |

CC[C@@H]1CCCC[C@@](N)([Si](C)(C)CO[C@]23CCC[C@H]2CC3)C1:

| bond | length (Å) |
| --- | --- |
| C1-C2 | 1.523 |
| C2-C3 | 1.531 |
| C3-C4 | 1.532 |
| C4-C5 | 1.527 |
| C5-C6 | 1.528 |
| C6-C7 | 1.531 |
| C7-C8 | 1.542 |
| C8-N9 | 1.479 |
| C8-Si10 | 1.911 |
| Si10-C11 | 1.871 |
| Si10-C12 | 1.869 |
| Si10-C13 | 1.890 |
| C13-O14 | 1.428 |
| O14-C15 | 1.413 |
| C15-C16 | 1.525 |
| C16-C17 | 1.529 |
| C17-C18 | 1.532 |
| C18-C19 | 1.524 |
| C19-C20 | 1.549 |
| C20-C21 | 1.548 |
| C8-C22 | 1.536 |
| C22-C3 | 1.536 |
| C19-C15 | 1.569 |
| C21-C15 | 1.546 |

| angle | value (degrees) |
| --- | --- |
| C1-C2-C3 | 114.7 |
| C2-C3-C4 | 111.0 |
| C2-C3-C22 | 109.8 |
| C4-C3-C22 | 110.6 |
| C3-C4-C5 | 116.2 |
| C4-C5-C6 | 116.4 |
| C5-C6-C7 | 112.7 |
| C6-C7-C8 | 115.6 |
| C7-C8-N9 | 112.5 |
| C7-C8-Si10 | 111.1 |
| C7-C8-C22 | 112.2 |
| N9-C8-Si10 | 104.0 |
| N9-C8-C22 | 105.5 |
| Si10-C8-C22 | 111.2 |